Computed bonds broken and formed (isolated molecules, 298.15 K, bond dissociation enthalpies in kJ/mol, ±2 kJ/mol)

CC(=C=O)C[Si](C)(C)C + methane (C) -> ethane (CC) + C[Si](C)(C)CC=C=O: ΔH 13 kJ/mol
  broken: C-C in CC(=C=O)C[Si](C)(C)C 353, C-H in methane (C) 438
  formed: C-C in ethane (CC) 377, C-H in C[Si](C)(C)CC=C=O 401

CC(=C=O)Cc1ccc([N+](=O)[O-])cc1 + chloromethane (CCl) -> CC(C)=C=O + O=[N+]([O-])c1ccc(CCl)cc1: ΔH 4 kJ/mol
  broken: C-C in CC(=C=O)Cc1ccc([N+](=O)[O-])cc1 320, C-Cl in chloromethane (CCl) 350
  formed: C-C in CC(C)=C=O 373, C-Cl in O=[N+]([O-])c1ccc(CCl)cc1 293